Calculated positions (pm), relaxed positions (pm), forces (nN, ±0.014) and work on the way back, half of force times distance (zJ), distorted molecules. Atoms in the order of the SMILES, hydrogens last

# CO[C@@H]1N[C@H]1CC(C)=O

20
positions, relaxed positions, forces, work
C 16.4 285.1 62.6 17.0 284.7 64.9 0.453 -0.143 3.813 5
O 133.7 210.4 98.8 132.7 209.8 99.5 -0.390 -0.226 -0.121 0
C 106.0 74.7 110.9 103.4 75.2 111.4 -0.940 0.487 -0.427 1
N 215.6 -15.5 92.9 214.6 -15.5 94.3 -0.469 -0.318 -0.172 0
C 107.7 -7.1 -12.2 109.1 -8.4 -9.9 0.628 -1.282 1.720 3
C 25.7 -132.8 -23.0 25.5 -131.4 -25.5 0.277 1.912 -3.993 6
C -110.8 -101.2 -85.5 -110.6 -103.7 -85.4 2.362 -10.023 2.893 13
C -199.9 -227.7 -105.4 -199.5 -223.4 -107.3 0.661 3.578 -2.716 10
O -143.6 6.2 -110.0 -146.0 8.5 -114.6 -2.927 8.181 -2.296 18
H 50.6 387.7 55.1 48.5 387.9 53.9 -0.364 0.057 -0.341 1
H -59.9 276.6 145.1 -58.2 278.2 143.9 1.042 0.323 -1.066 2
H -27.9 246.4 -24.6 -26.5 248.0 -28.2 -0.639 -0.496 -2.080 3
H 34.4 49.3 189.3 34.7 51.0 192.1 0.288 0.195 0.046 0
H 295.5 38.3 64.2 294.8 39.2 64.9 0.516 0.353 -0.268 0
H 132.4 44.2 -102.5 133.3 45.9 -100.3 0.136 0.443 -0.630 0
H 74.9 -207.4 -87.4 76.3 -205.8 -87.5 -0.056 0.264 0.307 0
H 11.6 -178.0 69.4 11.8 -179.3 71.9 -0.372 -1.268 2.917 4
H -212.5 -281.0 -18.0 -210.5 -279.7 -14.6 0.090 -1.812 3.112 4
H -155.3 -290.9 -180.9 -153.6 -290.2 -180.3 0.179 -0.333 -0.243 0
H -297.2 -194.7 -137.8 -296.7 -191.2 -143.3 -0.477 0.112 -0.454 1

Sum of the work: 72 zJ. Energy above the relaxed shape: 70 zJ

# C=CC[C@@](N)(C#N)Cc1ccc(Cl)cc1

28
positions, relaxed positions, forces, work
C 253.3 -129.3 280.8 249.4 -141.4 291.0 -1.041 -6.831 8.744 88
C 201.0 -17.3 241.5 201.5 -24.2 249.7 -3.976 -7.341 18.359 100
C 227.3 24.3 127.1 234.2 36.0 116.7 8.147 11.010 -20.730 200
C 111.7 62.1 43.9 109.6 63.7 30.2 -2.045 -2.660 -10.954 75
N 27.4 152.1 97.8 23.7 159.1 99.3 -3.088 -0.802 2.281 5
C 166.6 117.1 -112.9 157.5 116.9 -99.9 -11.725 -15.455 43.744 339
N 193.0 150.5 -204.8 195.3 159.8 -200.5 11.278 14.348 -39.520 -5
C 18.4 -65.6 -11.7 31.2 -66.3 4.9 25.681 -5.618 22.244 351
C -78.2 -47.8 -84.8 -93.9 -46.8 -76.0 -24.159 3.119 15.733 260
C -89.1 -42.2 -199.4 -90.3 -46.5 -215.5 0.127 -1.831 -36.841 300
C -214.1 -34.5 -295.0 -205.5 -25.5 -290.2 9.164 0.384 -0.685 39
C -322.1 -7.8 -232.1 -325.9 -4.7 -224.4 -9.141 1.078 0.312 20
Cl -478.3 10.8 -325.6 -470.1 21.3 -316.8 1.904 -0.090 1.118 12
C -335.0 -2.9 -91.0 -332.8 -5.0 -85.8 -3.969 -0.743 1.678 1
C -223.2 -32.5 -25.9 -216.6 -26.2 -12.5 5.109 1.942 10.064 90
H 312.8 -198.3 225.2 315.2 -200.6 228.6 0.705 0.070 -0.891 -1
H 222.3 -177.3 393.6 224.8 -181.0 388.5 1.592 2.451 -5.138 11
H 136.8 24.0 315.3 135.6 32.8 313.9 -0.871 1.660 0.020 8
H 297.2 -39.9 66.3 301.6 -29.4 61.2 -1.279 0.613 0.910 -2
H 288.0 125.1 128.8 286.1 131.2 130.6 -1.272 -2.078 0.188 -5
H 71.5 235.5 106.7 71.8 247.5 110.7 2.122 5.106 1.223 33
H -57.4 167.2 48.1 -59.5 177.2 44.5 -1.031 -0.201 -0.727 1
H 103.2 -131.4 -48.1 98.0 -136.8 -45.0 -1.772 0.808 -0.316 2
H 13.6 -111.6 108.5 6.6 -107.4 102.7 -1.706 1.236 -5.411 24
H 5.4 -71.0 -261.2 3.7 -62.3 -266.8 -2.350 1.440 1.110 5
H -205.3 -30.1 -406.3 -202.4 -25.3 -398.1 0.278 -0.532 2.222 8
H -439.3 4.1 -34.7 -427.5 10.8 -36.5 4.015 0.109 -2.439 26
H -218.4 -19.4 104.6 -221.3 -26.9 95.6 -0.700 -1.194 -6.301 34

Sum of the work: 2022 zJ. Energy above the relaxed shape: 1859 zJ

# O[C@@H]1O[C@H]1Br

8
positions, relaxed positions, forces, work
O 146.5 53.9 -30.7 147.1 54.2 -30.7 0.374 1.008 -0.502 0
C 13.9 26.9 -41.2 13.5 26.9 -39.6 -1.589 -1.066 1.879 2
O -72.8 80.4 65.0 -71.0 80.2 63.2 0.742 -1.186 -0.880 2
C -46.2 -59.1 63.9 -45.6 -57.8 61.8 -0.673 2.345 -3.388 5
Br -190.9 -176.5 18.3 -192.4 -172.9 19.4 0.040 0.154 0.112 0
H 164.3 135.9 -79.6 165.7 135.1 -79.0 0.034 -0.689 0.459 0
H -28.8 30.5 -141.7 -30.5 31.3 -138.5 -0.068 0.040 0.658 1
H 11.7 -98.7 141.5 13.2 -97.1 143.4 1.137 -0.609 1.663 2

Sum of the work: 12 zJ. Energy above the relaxed shape: 13 zJ